**Geometry and vibrations (calculated, gas phase, Å, at the energy minimum)**

O=C(O)CCCC(=O)OO, C5H8O5

18
O=C(O)CCCC(=O)OO
H -1.3949 -2.0636 1.1609
O 0.6442 3.9674 -1.5271
O 0.6140 -2.1610 -1.1348
C -0.8425 -0.1698 0.2783
H -0.2675 4.0186 -1.1711
O -1.0517 2.6508 -0.2243
O 1.0000 2.6380 -1.1093
H -1.3258 -0.3382 -0.6836
H 0.0525 -1.3794 1.8475
H 1.2180 -4.0314 0.0041
C 0.3284 -2.3902 0.0115
O 0.7133 -3.5153 0.6452
H 1.0879 0.2713 -0.6155
H 0.9010 0.8654 1.0295
C -0.0059 2.0781 -0.4135
C -0.4915 -1.5056 0.9098
H -1.5592 0.3491 0.9123
C 0.3798 0.7159 0.0802

Harmonic vibrations (cm^-1): 16, 41, 46, 108, 152, 224, 242, 291, 350, 442, 476, 506, 523, 615, 626, 658, 736, 794, 852, 892, 907, 989, 1023, 1086, 1108, 1157, 1198, 1210, 1270, 1313, 1329, 1363, 1426, 1434, 1467, 1479, 1498, 1499, 1792, 1817, 3045, 3055, 3071, 3098, 3116, 3134, 3521, 3772
Zero-point energy: 3.767 eV
Entropy at 298.15 K (vibrations below 60 cm^-1 counted as 60): 428.4 J/(mol K)
Rotational constants (GHz): 3.722, 0.509, 0.470

O=C(O)CCCCc1ccco1, C9H12O3

24
O=C(O)CCCCc1ccco1
H -1.1604 2.8577 0.2222
C 2.7256 -1.0699 -0.2800
H -1.6508 -0.8297 1.0048
O -3.6680 2.5050 1.0225
C -0.4037 0.8422 0.4838
H -2.0431 1.6571 -0.6842
H 0.6887 -1.4927 1.5358
O -2.4527 1.2547 2.4249
H -0.0890 -2.6165 0.4319
C -1.5346 1.8327 0.2647
C 1.4189 -1.4056 -0.4257
C 0.2939 -1.5983 0.5246
H 0.0022 0.9765 1.4881
C 3.2818 -1.0051 -1.6003
C -0.8471 -0.6029 0.3035
O 1.1232 -1.5509 -1.7507
H 2.1956 -1.3833 -3.5137
H 3.2284 -0.8883 0.6533
H -4.2605 2.4574 1.7830
H 4.2930 -0.7674 -1.8777
C -2.5647 1.8034 1.3598
C 2.2682 -1.3044 -2.4454
H -1.2444 -0.7379 -0.7052
H 0.3995 1.0661 -0.2199

Harmonic vibrations (cm^-1): 27, 36, 44, 57, 95, 192, 225, 243, 299, 344, 441, 520, 544, 611, 624, 634, 658, 687, 742, 770, 812, 842, 860, 875, 899, 918, 942, 1008, 1026, 1040, 1069, 1106, 1116, 1145, 1178, 1187, 1240, 1243, 1251, 1287, 1316, 1336, 1350, 1372, 1413, 1428, 1428, 1467, 1482, 1488, 1502, 1553, 1645, 1816, 3036, 3043, 3046, 3051, 3081, 3092, 3096, 3104, 3257, 3268, 3292, 3773
Zero-point energy: 5.429 eV
Entropy at 298.15 K (vibrations below 60 cm^-1 counted as 60): 455.5 J/(mol K)
Rotational constants (GHz): 2.666, 0.359, 0.348

O=C(O)CCCF, C4H7FO2

14
O=C(O)CCCF
H -1.9666 2.3293 1.3168
H 0.6525 0.1228 -1.6190
C 1.5994 -0.7140 0.0815
C -0.8732 -0.2707 -0.1532
H 0.3054 -1.5859 -1.3642
H 2.5100 -0.9880 -0.4483
H -1.7301 -0.3947 -0.8167
H 1.7556 0.2212 0.6149
C -0.9027 1.1494 0.3377
H -1.0502 -0.9281 0.6979
O -0.0619 1.9867 0.1332
O -2.0196 1.4036 1.0480
C 0.4236 -0.6266 -0.8607
F 1.3579 -1.7049 1.0322

Harmonic vibrations (cm^-1): 50, 68, 165, 219, 310, 439, 498, 530, 630, 658, 784, 862, 922, 960, 1070, 1093, 1119, 1179, 1219, 1256, 1316, 1326, 1399, 1422, 1439, 1469, 1475, 1530, 1814, 3060, 3066, 3074, 3106, 3114, 3135, 3771
Zero-point energy: 3.072 eV
Entropy at 298.15 K (vibrations below 60 cm^-1 counted as 60): 360.5 J/(mol K)
Rotational constants (GHz): 4.941, 1.463, 1.405